# Calculated electron affinities of radicals (isolated molecules, 298.15 K, ±0.02 eV)

radical: anion; electron affinity (eV)
CS[CH]C(=O)C=CO: CS[CH-]C(=O)C=CO; 2.180
CSCC(=O)C=C[O]: CSCC(=O)C=C[O-]; 3.005
[C]#CCC(=O)C=CC: [C-]#CCC(=O)C=CC; 3.239
C#C[CH]C(=O)C=CC: C#C[CH-]C(=O)C=CC; 2.244